Calculated tautomeric equilibria (isolated molecules, 298.15 K, machine-learned potential, ±0.02 eV):

| tautomer A | tautomer B | ΔH (A to B) (eV) | ΔG (A to B) (eV) |
| --- | --- | --- | --- |
| NC(O)=C1CCN(Cl)CC1 | NC(=O)C1CCN(Cl)CC1 | -1.021 | -1.049 |
| N=C(O)C1CCN(Cl)CC1 | NC(=O)C1CCN(Cl)CC1 | -0.564 | -0.606 |
| N=C(O)C1CCN(F)CC1 | NC(=O)C1CCN(F)CC1 | -0.467 | -0.473 |
| NC(O)=C1CCN(F)CC1 | NC(=O)C1CCN(F)CC1 | -1.001 | -0.978 |
| N=C(O)C1CCNCC1 | NC(=O)C1CCNCC1 | -0.509 | -0.543 |
| NC(O)=C1CCNCC1 | NC(=O)C1CCNCC1 | -1.031 | -1.059 |
| N=C(O)N1CCC(C(F)(F)F)CC1 | NC(=O)N1CCC(C(F)(F)F)CC1 | -0.660 | -0.654 |